## Bond dissociation enthalpy by substituent, computed (isolated molecules, 298.15 K, ±0.02 eV)

substituent: molecule | product | bond dissociation enthalpy (eV)
isopropyl: CC(C)Cc1cccc(C(=O)N=[N+]=[N-])c1 | CC(C)Cc1cc[c]c(C(=O)N=[N+]=[N-])c1 + [H] | 4.935
hydroxy: [N-]=[N+]=NC(=O)c1cccc(CO)c1 | [N-]=[N+]=NC(=O)c1[c]ccc(CO)c1 + [H] | 4.935
ethyl: CCCc1cccc(C(=O)N=[N+]=[N-])c1 | CCCc1cc[c]c(C(=O)N=[N+]=[N-])c1 + [H] | 4.936
methoxycarbonyl: COC(=O)Cc1cccc(C(=O)N=[N+]=[N-])c1 | COC(=O)Cc1cc[c]c(C(=O)N=[N+]=[N-])c1 + [H] | 4.936
H: Cc1cccc(C(=O)N=[N+]=[N-])c1 | Cc1cc[c]c(C(=O)N=[N+]=[N-])c1 + [H] | 4.937
hydroxymethyl: [N-]=[N+]=NC(=O)c1cccc(CCO)c1 | [N-]=[N+]=NC(=O)c1[c]ccc(CCO)c1 + [H] | 4.938
methylsulfonyl: CS(=O)(=O)Cc1cccc(C(=O)N=[N+]=[N-])c1 | CS(=O)(=O)Cc1cc[c]c(C(=O)N=[N+]=[N-])c1 + [H] | 4.943

dimethylamino: CN(C)CP(=O)(O)O | CN(C)CP([O])(=O)O + [H] | 4.066
methylthio: CSCP(=O)(O)O | CSCP([O])(=O)O + [H] | 4.660
cyclobutyl: O=P(O)(O)CC1CCC1 | [O]P(=O)(O)CC1CCC1 + [H] | 4.965
acetamido: CC(=O)NCP(=O)(O)O | CC(=O)NCP([O])(=O)O + [H] | 4.968
methyl: CCP(=O)(O)O | CCP([O])(=O)O + [H] | 4.971
carboxymethyl: O=C(O)CCP(=O)(O)O | [O]P(=O)(O)CCC(=O)O + [H] | 4.973
H: methylphosphonic acid (CP(=O)(O)O) | CP([O])(=O)O + [H] | 4.976
cyclopropyl: O=P(O)(O)CC1CC1 | [O]P(=O)(O)CC1CC1 + [H] | 4.981
vinyl: C=CCP(=O)(O)O | C=CCP([O])(=O)O + [H] | 4.994
methylsulfinyl: CS(=O)CP(=O)(O)O | CS(=O)CP([O])(=O)O + [H] | 5.005
hydroxymethyl: O=P(O)(O)CCO | [O]P(=O)(O)CCO + [H] | 5.005
2-oxopropyl: CC(=O)CCP(=O)(O)O | CC(=O)CCP([O])(=O)O + [H] | 5.007
dimethylphosphino: CP(C)CP(=O)(O)O | CP(C)CP([O])(=O)O + [H] | 5.014
4-nitrophenyl: O=[N+]([O-])c1ccc(CP(=O)(O)O)cc1 | [O]P(=O)(O)Cc1ccc([N+](=O)[O-])cc1 + [H] | 5.017
methoxycarbonyl: COC(=O)CP(=O)(O)O | COC(=O)CP([O])(=O)O + [H] | 5.024
chloro: O=P(O)(O)CCl | [O]P(=O)(O)CCl + [H] | 5.030
trifluoromethyl: O=P(O)(O)CC(F)(F)F | [O]P(=O)(O)CC(F)(F)F + [H] | 5.033
fluoro: O=P(O)(O)CF | [O]P(=O)(O)CF + [H] | 5.038
dihydroxyboryl: O=P(O)(O)CB(O)O | [O]P(=O)(O)CB(O)O + [H] | 5.039
trifluoromethoxy: O=P(O)(O)COC(F)(F)F | [O]P(=O)(O)COC(F)(F)F + [H] | 5.054

bromo: NN1CCC(Br)CC1=O | NN1CCC(Br)[CH]C1=O + [H] | 4.020
H: NN1CCCCC1=O | NN1CCC[CH]C1=O + [H] | 4.067
acetyl: CC(=O)C1CCN(N)C(=O)C1 | CC(=O)C1[CH]C(=O)N(N)CC1 + [H] | 4.071
dimethylamino: CN(C)C1CCN(N)C(=O)C1 | CN(C)C1[CH]C(=O)N(N)CC1 + [H] | 4.082
ethyl: CCC1CCN(N)C(=O)C1 | CCC1[CH]C(=O)N(N)CC1 + [H] | 4.083
formyl: NN1CCC(C=O)CC1=O | NN1CCC(C=O)[CH]C1=O + [H] | 4.089
hydroxymethyl: NN1CCC(CO)CC1=O | NN1CCC(CO)[CH]C1=O + [H] | 4.090
methyl: CC1CCN(N)C(=O)C1 | CC1[CH]C(=O)N(N)CC1 + [H] | 4.090
chloro: NN1CCC(Cl)CC1=O | NN1CCC(Cl)[CH]C1=O + [H] | 4.094
vinyl: C=CC1CCN(N)C(=O)C1 | C=CC1[CH]C(=O)N(N)CC1 + [H] | 4.094
acetamido: CC(=O)NC1CCN(N)C(=O)C1 | CC(=O)NC1[CH]C(=O)N(N)CC1 + [H] | 4.105
aminomethyl: NCC1CCN(N)C(=O)C1 | NCC1[CH]C(=O)N(N)CC1 + [H] | 4.110
carbamoyl: NC(=O)C1CCN(N)C(=O)C1 | NC(=O)C1[CH]C(=O)N(N)CC1 + [H] | 4.115
methylsulfonyl: CS(=O)(=O)C1CCN(N)C(=O)C1 | CS(=O)(=O)C1[CH]C(=O)N(N)CC1 + [H] | 4.116
cyclopropyl: NN1CCC(C2CC2)CC1=O | NN1CCC(C2CC2)[CH]C1=O + [H] | 4.124
trifluoromethyl: NN1CCC(C(F)(F)F)CC1=O | NN1CCC(C(F)(F)F)[CH]C1=O + [H] | 4.138
amino: NC1CCN(N)C(=O)C1 | NC1[CH]C(=O)N(N)CC1 + [H] | 4.151
cyano: N#CC1CCN(N)C(=O)C1 | N#CC1[CH]C(=O)N(N)CC1 + [H] | 4.159
acetoxy: CC(=O)OC1CCN(N)C(=O)C1 | CC(=O)OC1[CH]C(=O)N(N)CC1 + [H] | 4.162
fluoro: NN1CCC(F)CC1=O | NN1CCC(F)[CH]C1=O + [H] | 4.181